Relaxed molecules: calculated positions (Å); atoms in the order of the SMILES, hydrogens last

atom  x (Å)  y (Å)  z (Å)
C1    2.79   1.66   0.10
C2    1.43   1.40   -0.50
O3    0.77   2.30   -1.01
N4    0.99   0.13   -0.47
C5    -0.30  -0.22  -1.04
C6    -1.46  0.22   -0.19
O7    -1.76  1.54   -0.27
C8    -2.18  -0.59  0.60
C9    -1.90  -2.06  0.77
C10   -0.50  -2.32  1.10
N11   0.63   -2.46  1.31
H12   2.70   2.47   0.82
H13   3.45   1.99   -0.70
H14   3.21   0.78   0.58
H15   1.46   -0.56  0.10
H16   -0.38  0.26   -2.01
H17   -0.31  -1.30  -1.19
H18   -1.00  2.00   -0.66
H19   -2.99  -0.16  1.17
H20   -2.15  -2.65  -0.11
H21   -2.51  -2.45  1.59

Bonds of each atom but hydrogen, with their lengths:
C1: C2 1.51, H12 1.09, H13 1.09, H14 1.09
C2: C1 1.51, O3 1.23, N4 1.34
O3: C2 1.23
N4: C2 1.34, C5 1.45, H15 1.01
C5: N4 1.45, C6 1.50, H16 1.09, H17 1.09
C6: C5 1.50, O7 1.36, C8 1.34
O7: C6 1.36, H18 0.97
C8: C6 1.34, C9 1.51, H19 1.08
C9: C8 1.51, C10 1.46, H20 1.09, H21 1.09
C10: C9 1.46, N11 1.16
N11: C10 1.16

Double bonds: C2=O3, C6=C8
Triple bond: C10#N11

C6=C8 E: O7 and C9 on opposite sides

SMILES: CC(=O)NC/C(O)=C\CC#N

atom  x (Å)  y (Å)  z (Å)
C1    1.31   -1.52  2.22
O2    0.87   -1.43  0.88
C3    0.28   -0.17  0.57
C4    1.32   0.91   0.41
C5    1.25   1.84   -0.54
C6    0.13   1.94   -1.54
C7    -1.03  1.02   -1.17
C8    -0.53  -0.35  -0.71
Si9   -1.90  -1.61  -0.47
H10   2.14   -0.85  2.43
H11   1.63   -2.55  2.37
H12   0.49   -1.30  2.91
H13   -0.40  0.10   1.39
H14   2.15   0.91   1.10
H15   2.04   2.58   -0.62
H16   -0.21  2.97   -1.61
H17   0.51   1.67   -2.53
H18   -1.71  0.91   -2.02
H19   -1.62  1.47   -0.36
H20   0.16   -0.74  -1.47
H21   -1.41  -3.00  -0.39
H22   -2.63  -1.29  0.78
H23   -2.85  -1.51  -1.60

Bonds of each atom but hydrogen, with their lengths:
C1: O2 1.41, H10 1.09, H11 1.09, H12 1.09
O2: C1 1.41, C3 1.43
C3: O2 1.43, C4 1.51, C8 1.53, H13 1.10
C4: C3 1.51, C5 1.33, H14 1.08
C5: C4 1.33, C6 1.50, H15 1.09
C6: C5 1.50, C7 1.53, H16 1.09, H17 1.09
C7: C6 1.53, C8 1.53, H18 1.09, H19 1.10
C8: C3 1.53, C7 1.53, Si9 1.88, H20 1.10
Si9: C8 1.88, H21 1.48, H22 1.48, H23 1.48

Double bond: C4=C5

SMILES: CO[C@H]1C=CCC[C@@H]1[SiH3]